Computed conformers (gas phase, atoms numbered as in the SMILES, hydrogens last, ±0.4 kJ/mol)

C1C[C@H]2SCN[C@H]2CN1:

| conformer | shape | ΔE (kJ/mol) |
| --- | --- | --- |
| 1 | S4 on C3 equatorial; N6 on C7 axial | 0.00 |
| 2 | S4 on C3 equatorial; N6 on C7 axial | 15.72 |
| 3 | S4 on C3 equatorial; N6 on C7 axial | 23.94 |
| 4 | differs in other angles | 27.38 |

C1C[C@H]2SCN[C@@H]2CN1:

| conformer | shape | ΔE (kJ/mol) |
| --- | --- | --- |
| 1 | S4 on C3 equatorial; N6 on C7 equatorial | 0.00 |
| 2 | S4 on C3 equatorial; N6 on C7 equatorial | 0.76 |
| 3 | differs in other angles | 12.26 |
| 4 | differs in other angles | 25.89 |